# Calculated deprotonation enthalpies (gas phase, 298.15 K, ±1.9 kJ/mol)

## C#CCCC(F)C1CO1

| ion formed | atom | deprotonation enthalpy (kJ/mol) |
| --- | --- | --- |
| [C-]#CCCC(F)C1CO1 | C | 1558.0 |

## CC(=O)c1nncs1

| ion formed | atom | deprotonation enthalpy (kJ/mol) |
| --- | --- | --- |
| [CH2-]C(=O)c1nncs1 | C | 1468.6 |

## CCCCC(C)C=O

| ion formed | atom | deprotonation enthalpy (kJ/mol) |
| --- | --- | --- |
| CCCC[C-](C)C=O | C | 1518.3 |

## C#Cc1nccnn1

| ion formed | atom | deprotonation enthalpy (kJ/mol) |
| --- | --- | --- |
| [C-]#Cc1nccnn1 | C | 1513.6 |

## C=CN(C)CC(=O)O

| ion formed | atom | deprotonation enthalpy (kJ/mol) |
| --- | --- | --- |
| C=CN(C)CC(=O)[O-] | O | 1418.0 |
| C=CN(C)[CH-]C(=O)O | C | 1508.0 |